**Geometry and vibrations, computed (gas phase, Å, at the energy minimum)**

**CSc1cc(C2CC2)on1, C7H9NOS**

19
C7H9NOS
H 0.250 2.916 -2.743
O -0.816 0.065 -0.219
H 1.600 2.295 -0.741
C 0.420 0.594 -0.202
H -1.237 -3.150 2.276
H -1.415 2.612 -0.144
C -0.237 2.316 -1.991
C -0.526 2.937 -0.662
H -0.963 -3.879 0.680
C 0.587 1.924 -0.788
C -0.537 -3.710 1.664
H -0.237 3.964 -0.500
C 0.472 -1.379 0.734
H -0.934 1.579 -2.358
S 1.024 -2.824 1.528
H -0.300 -4.659 2.138
H 2.341 -0.133 0.555
N -0.779 -1.205 0.385
C 1.288 -0.265 0.387

Harmonic vibrations (cm^-1): 46, 64, 124, 139, 174, 215, 262, 280, 413, 451, 500, 650, 655, 708, 739, 780, 796, 835, 904, 921, 926, 979, 985, 1006, 1012, 1061, 1074, 1090, 1120, 1128, 1211, 1223, 1305, 1355, 1362, 1413, 1467, 1472, 1478, 1492, 1510, 1652, 3062, 3154, 3158, 3162, 3164, 3198, 3245, 3258, 3280
Zero-point energy: 392.7 kJ/mol
Entropy at 298.15 K (vibrations below 60 cm^-1 counted as 60): 413.6 J/(mol K)
Rotational constants (GHz): 4.354, 0.545, 0.505

**CSc1cc(Cc2ccccc2)on1, C11H11NOS**

25
C11H11NOS
H -3.280 -3.771 -1.954
H 2.710 0.713 3.518
H 3.488 2.564 -0.264
H 0.621 -1.000 -0.434
C 3.257 1.644 1.663
C -1.206 0.161 -0.125
S -0.957 -3.166 -2.095
H 1.087 2.429 -0.820
C -0.435 -0.858 -0.572
H 0.310 0.578 2.955
C 0.537 1.496 1.031
C 1.444 2.052 0.130
O -2.482 -0.014 -0.511
C 1.007 1.013 2.250
C -2.574 -3.593 -2.759
C 2.360 1.087 2.566
H -2.429 -4.500 -3.340
H -1.234 2.257 0.091
H -1.535 1.370 1.573
H -2.940 -2.794 -3.397
C 2.796 2.127 0.442
H 4.307 1.706 1.909
C -1.357 -1.686 -1.278
C -0.920 1.388 0.672
N -2.575 -1.204 -1.251

Harmonic vibrations (cm^-1): 19, 30, 49, 68, 150, 151, 182, 208, 300, 317, 332, 366, 410, 471, 500, 601, 614, 629, 674, 705, 714, 739, 790, 799, 835, 860, 924, 936, 943, 977, 985, 988, 1006, 1007, 1018, 1020, 1050, 1101, 1122, 1173, 1200, 1203, 1222, 1242, 1333, 1352, 1362, 1364, 1403, 1467, 1472, 1483, 1488, 1489, 1535, 1635, 1641, 1656, 3047, 3062, 3090, 3163, 3163, 3173, 3175, 3188, 3198, 3209, 3280
Zero-point energy: 514.7 kJ/mol
Entropy at 298.15 K (vibrations below 60 cm^-1 counted as 60): 476.3 J/(mol K)
Rotational constants (GHz): 1.457, 0.280, 0.256

**CSc1cc(O)no1, C4H5NO2S**

13
C4H5NO2S
H -0.921 1.504 -2.136
O 0.156 -0.815 3.255
H 2.167 -0.419 1.264
S 1.139 0.345 -1.667
H -0.730 -0.867 3.630
C -0.386 0.668 -2.574
H -0.070 0.919 -3.583
C 0.490 -0.010 -0.098
C 1.117 -0.323 1.067
H -1.016 -0.215 -2.594
O -0.843 0.010 0.067
C 0.033 -0.493 1.961
N -1.136 -0.305 1.408

Harmonic vibrations (cm^-1): 8, 147, 173, 189, 306, 371, 429, 459, 465, 630, 704, 725, 735, 768, 941, 975, 985, 1002, 1034, 1114, 1222, 1282, 1366, 1473, 1489, 1509, 1552, 1628, 3067, 3166, 3171, 3295, 3805
Zero-point energy: 240.3 kJ/mol
Entropy at 298.15 K (vibrations below 60 cm^-1 counted as 60): 368.0 J/(mol K)
Rotational constants (GHz): 5.637, 1.018, 0.867

**Cc1cc(C(C)C)on1, C7H11NO**

20
C7H11NO
H -0.108 1.515 1.564
C -2.126 -0.988 -0.946
O 0.795 -0.975 -0.316
H -1.602 -1.872 -1.308
H -2.988 -0.813 -1.590
C 0.356 0.671 1.087
H -2.484 -1.193 0.062
C 2.412 0.216 2.656
C -0.050 0.033 -0.038
H 3.226 -0.503 2.664
H 2.830 1.221 2.618
C -0.712 0.520 -2.386
H -1.563 0.699 -3.043
H -1.747 1.095 -0.595
H -0.067 1.396 -2.410
H -0.151 -0.328 -2.776
N 1.799 -1.010 0.657
H 1.850 0.123 3.584
C 1.529 -0.032 1.483
C -1.200 0.227 -0.968

Harmonic vibrations (cm^-1): 40, 110, 126, 172, 224, 255, 259, 286, 358, 420, 482, 608, 652, 716, 727, 802, 896, 933, 938, 979, 983, 1013, 1045, 1068, 1079, 1141, 1142, 1208, 1309, 1343, 1351, 1404, 1409, 1424, 1462, 1493, 1495, 1496, 1499, 1510, 1516, 1548, 1654, 3041, 3043, 3054, 3055, 3121, 3122, 3124, 3125, 3129, 3152, 3271
Zero-point energy: 447.5 kJ/mol
Entropy at 298.15 K (vibrations below 60 cm^-1 counted as 60): 396.6 J/(mol K)
Rotational constants (GHz): 4.140, 0.936, 0.917